**Effects of one substituent, calculated (isolated molecules, 298.15 K, from a machine-learned potential, ±0.6 kcal/mol)**

Bond dissociation enthalpy:

substituent      molecule              product                       bond dissociation enthalpy (kcal/mol)
ethyl            CCc1nccc(C#N)n1       CCc1nc[c]c(C#N)n1 + [H]       116.0
methoxycarbonyl  COC(=O)c1nccc(C#N)n1  COC(=O)c1nc[c]c(C#N)n1 + [H]  116.1
ethynyl          C#Cc1nccc(C#N)n1      C#Cc1nc[c]c(C#N)n1 + [H]      116.3
cyano            N#Cc1ccnc(C#N)n1      N#Cc1[c]cnc(C#N)n1 + [H]      116.7
amino            N#Cc1ccnc(N)n1        N#Cc1[c]cnc(N)n1 + [H]        117.3

Deprotonation enthalpy:

substituent        molecule                   product                        deprotonation enthalpy (kcal/mol)
4-cyanophenyl      COC(O)(CC=O)c1ccc(C#N)cc1  COC(O)([CH-]C=O)c1ccc(C#N)cc1  339.3
dimethylphosphino  COC(O)(CC=O)P(C)C          COC(O)([CH-]C=O)P(C)C          339.6
phenoxy            COC(O)(CC=O)Oc1ccccc1      COC(O)([CH-]C=O)Oc1ccccc1      342.1
hydroxy            COC(O)(O)CC=O              COC(O)(O)[CH-]C=O              345.8
H                  COC(O)CC=O                 COC(O)[CH-]C=O                 350.5